# Geometry, computed (gas phase, Å, at the energy minimum)

## CC[C@H](c1ccccc1)c1ccc(F)cc1, C15H15F

Rotational constants (GHz): 0.893, 0.314, 0.270

31
CC[C@H](c1ccccc1)c1ccc(F)cc1
H 2.9533 -1.0677 -1.7302
H 0.6409 -0.7766 -2.6581
H 1.4750 0.7537 -0.8717
H -3.7369 0.7714 -2.3436
C 0.7917 -1.1149 -1.6308
C -0.2778 -1.1671 1.3112
C 0.6308 0.0813 -0.6885
C -0.7249 2.1690 -0.3846
C -2.8851 1.1485 -1.7975
H -1.1234 -1.4628 0.7027
H 0.1120 2.5661 0.1758
C -0.1987 -1.5907 2.6310
C -1.7281 0.3884 -1.6324
C 0.8738 -1.1995 3.4287
H -1.9382 3.9379 -0.1243
F -4.0405 3.1544 -1.4025
H 2.2477 -2.6174 -2.1842
C -2.9300 2.4123 -1.2465
H -1.6929 -0.5997 -2.0683
H 2.3189 -2.1434 -0.4873
H 0.9339 -1.5275 4.4565
C 1.8608 -0.3811 2.8957
H 2.5554 0.6701 1.1568
H 0.0116 -1.8501 -1.4211
C 2.1561 -1.7756 -1.4997
H -0.9747 -2.2227 3.0398
C -1.8649 2.9441 -0.5399
C -0.6351 0.8835 -0.9257
C 0.7143 -0.3523 0.7621
H 2.6954 -0.0683 3.5076
C 1.7797 0.0369 1.5693

## CN(C)[C@H](C(=O)O)c1ccccc1, C10H13NO2

Rotational constants (GHz): 1.242, 0.625, 0.512

26
CN(C)[C@H](C(=O)O)c1ccccc1
H -1.1398 1.6126 1.1091
C 0.6985 -2.3904 -0.2047
C -1.4604 2.2961 -0.8931
H 0.3254 -3.3892 0.0145
O 1.1562 -0.4453 3.1260
H 0.9974 -1.3001 2.6751
H -2.2940 2.9262 -0.6170
C -1.0889 -1.4841 1.1057
H -1.4200 -2.4917 1.3498
H -1.3360 -0.8297 1.9407
C 1.0896 0.4648 2.1480
C 0.6978 0.7008 -1.5815
N 0.3570 -1.5082 0.9021
H 1.9730 -0.3255 0.4249
C 0.9421 -0.1638 0.7541
H -1.6315 -1.1386 0.2198
C 0.2688 0.7329 -0.2553
H 0.4017 1.4171 -3.5813
O 1.1961 1.6417 2.3461
C -0.8147 1.5456 0.0807
C 0.0527 1.4513 -2.5590
H 1.5518 0.0922 -1.8508
H 1.7806 -2.4410 -0.3129
C -1.0319 2.2483 -2.2159
H -1.5334 2.8373 -2.9705
H 0.2622 -2.0592 -1.1545

## CN(C)[C@H](CCl)c1ccccc1, C10H14ClN

Rotational constants (GHz): 1.187, 0.600, 0.494

26
CN(C)[C@H](CCl)c1ccccc1
H -0.3343 1.5710 -0.7376
C 1.1023 1.4126 1.4164
H -2.2362 0.2100 -1.3854
H 1.7354 -1.5904 -3.4096
C 1.3528 -1.6016 -2.3988
C 0.1814 -0.4874 -0.5992
C 0.3821 -1.6064 0.2080
C 0.6745 -0.4935 -1.9015
C 1.5476 -2.7151 -1.5904
H 1.2135 -3.5751 0.3480
N -0.2883 1.0011 1.2935
C 1.0629 -2.7126 -0.2861
C -0.5996 0.7065 -0.0971
H -2.1707 1.6755 1.9366
H 1.3377 1.5684 2.4673
C -1.1464 2.0304 1.8552
H -2.6500 1.4247 -0.1675
H -0.7952 2.2644 2.8580
H 0.0098 -1.5920 1.2220
Cl -2.8310 -0.7550 0.6618
H 1.3029 2.3494 0.8725
H 1.7605 0.6412 1.0243
C -2.0922 0.5120 -0.3522
H 2.0781 -3.5758 -1.9721
H 0.5338 0.3777 -2.5299
H -1.1315 2.9603 1.2638